Geometry (computed, isolated molecules, Å, at the energy minimum):

30
C13H14N2O
C 1.5169 -0.8644 -3.4429
C -0.7402 -0.4971 2.8399
C -1.4895 0.4646 1.0071
C 1.1768 1.0950 3.1881
H -1.6158 -2.1255 -3.0933
N -0.0136 0.5978 2.5299
H -3.2980 0.9480 -0.0272
H -0.5151 -1.0874 3.7110
C 0.4187 -1.6944 -3.6585
C 0.2658 0.3661 -1.7903
C -1.7151 -0.6214 1.8742
H 1.0613 2.1706 3.3073
C -2.1264 -0.2832 -1.2713
H -1.8412 1.7617 -0.6247
O -3.0681 -1.0226 -1.4771
H 1.2046 0.6435 4.1784
H 3.3095 1.1687 2.9101
C 1.4392 0.1622 -2.5094
C 2.4334 0.7717 2.3995
C -0.8377 -0.4611 -2.0064
H 0.2247 1.1541 -1.0524
H 2.4299 -1.0202 -4.0002
C -2.2375 0.8244 -0.2375
N -0.4496 1.1956 1.4082
H 2.2918 0.8039 -2.3377
H 2.3746 1.2170 1.4088
C -0.7517 -1.4943 -2.9432
H -2.4798 -1.3739 1.8029
H 0.4799 -2.4950 -4.3820
H 2.5521 -0.3047 2.2886
SMILES: CCn1ccc(CC(=O)c2ccccc2)n1